Bond dissociation enthalpies of CCOC(=S)CC=O, calculated (gas phase, 298.15 K, ±0.02 eV)

bond  radicals formed                           bond dissociation enthalpy (eV)
C-H   [CH2]COC(=S)CC=O + [H] (hydrogen atom)    4.464
C-H   C[CH]OC(=S)CC=O + [H] (hydrogen atom)     4.243
C-O   CC[O] + O=CC[C]=S                         4.145
C-C   [CH3] (methyl radical) + [CH2]OC(=S)CC=O  3.941
C-H   CCOC(=S)C[C]=O + [H] (hydrogen atom)      3.864
C-H   CCOC(=S)[CH]C=O + [H] (hydrogen atom)     3.717
C-C   CCO[C]=S + [CH2]C=O                       3.503
C-C   [CH2]C(=S)OCC + [CH]=O (formyl radical)   3.099
C-O   [CH2]C (ethyl radical) + [O]C(=S)CC=O     2.869